Conformers (calculated, gas phase, atoms numbered as in the SMILES, hydrogens last, from a machine-learned potential, ±0.4 kJ/mol):

COCC[SiH2]CF

conformer: shape, ΔE (kJ/mol)
- 1: C1-O2-C3-C4 -178°; O2-C3-C4-Si5 50°; C3-C4-Si5-C6 42°; C4-Si5-C6-F7 53°, 0.0
- 2: C1-O2-C3-C4 73°; O2-C3-C4-Si5 51°; C3-C4-Si5-C6 -75°; C4-Si5-C6-F7 -54°, 3.1
- 3: C1-O2-C3-C4 180°; O2-C3-C4-Si5 177°; C3-C4-Si5-C6 61°; C4-Si5-C6-F7 -61°, 4.2
- 4: C1-O2-C3-C4 -170°; O2-C3-C4-Si5 71°; C3-C4-Si5-C6 -35°; C4-Si5-C6-F7 69°, 5.1
- 5: C1-O2-C3-C4 179°; O2-C3-C4-Si5 178°; C3-C4-Si5-C6 178°; C4-Si5-C6-F7 -59°, 5.6

CSc1nc(B(O)O)c[nH]1

- 1: C1-S2-C3-N4 -2°; N4-C5-B6-O7 -1°; C5-B6-O7-H14 0°; C5-B6-O8-H15 179°, 0.0
- 2: C1-S2-C3-N4 -2°; N4-C5-B6-O7 180°; C5-B6-O7-H14 0°; C5-B6-O8-H15 0°, 12.1

CS(=O)(=O)CC(=O)NCCc1ccccc1

- 1: C1-S2-C5-C6 -68°; S2-C5-C6-O7 74°; C5-C6-N8-C9 171°; C6-N8-C9-C10 -97°; N8-C9-C10-C11 -63°, 0.0
- 2: C1-S2-C5-C6 55°; S2-C5-C6-O7 -123°; C5-C6-N8-C9 -175°; C6-N8-C9-C10 77°; N8-C9-C10-C11 -179°; hydrogen bond N8-H···O4 2.12 Å, 5.1
- 3: C1-S2-C5-C6 -56°; S2-C5-C6-O7 132°; C5-C6-N8-C9 -178°; C6-N8-C9-C10 80°; N8-C9-C10-C11 -175°; hydrogen bond N8-H···O4 2.09 Å, 6.5
- 4: C1-S2-C5-C6 -63°; S2-C5-C6-O7 87°; C5-C6-N8-C9 179°; C6-N8-C9-C10 79°; N8-C9-C10-C11 59°, 8.2
- 5: C1-S2-C5-C6 -63°; S2-C5-C6-O7 93°; C5-C6-N8-C9 174°; C6-N8-C9-C10 141°; N8-C9-C10-C11 59°, 8.3

NCNC(=O)OCC(F)(F)F

- 1: H12-N1-C2-N3 -58°; N1-C2-N3-C4 -67°; C2-N3-C4-O5 -6°; N3-C4-O6-C7 -176°; C4-O6-C7-C8 104°, 0.0
- 2: H12-N1-C2-N3 62°; N1-C2-N3-C4 -68°; C2-N3-C4-O5 -4°; N3-C4-O6-C7 175°; C4-O6-C7-C8 -107°, 1.0
- 3: H12-N1-C2-N3 -63°; N1-C2-N3-C4 68°; C2-N3-C4-O5 6°; N3-C4-O6-C7 -179°; C4-O6-C7-C8 -166°, 1.4
- 4: H12-N1-C2-N3 78°; N1-C2-N3-C4 -76°; C2-N3-C4-O5 -12°; N3-C4-O6-C7 175°; C4-O6-C7-C8 -105°, 6.1
- 5: H12-N1-C2-N3 165°; N1-C2-N3-C4 76°; C2-N3-C4-O5 12°; N3-C4-O6-C7 -179°; C4-O6-C7-C8 -172°, 6.5